**Electron affinities of radicals, computed (isolated molecules, 298.15 K, ±2 kJ/mol)**

radical: anion, electron affinity (kJ/mol)
COC(=O)CC(=O)N[CH]S(C)(=O)=O: COC(=O)CC(=O)N[CH-]S(C)(=O)=O, 217
[CH2]S(=O)(=O)CNC(=O)CC(=O)OC: [CH2-]S(=O)(=O)CNC(=O)CC(=O)OC, 243
COC(=O)[CH]C(=O)NCS(C)(=O)=O: COC(=O)[CH-]C(=O)NCS(C)(=O)=O, 314
COC(=O)CC(=O)[N]CS(C)(=O)=O: COC(=O)CC(=O)[N-]CS(C)(=O)=O, 368